Reaction energies, computed (gas phase, 298.15 K, machine-learned potential, ±4 kJ/mol)

reaction                                                                                                                 type                                                   ΔH (kJ/mol)  ΔG (kJ/mol)
CC(=O)c1cccc(C=CCC2CC2)c1 + [H][H] (hydrogen) → CC(=O)c1cccc(C=CCC(C)C)c1                                                opening of the three-membered ring with hydrogen       -159         -126
CC(=O)c1cccc(C=CCC2CC2)c1 + NO (hydroxylamine) → CC(=NO)c1cccc(C=CCC2CC2)c1 + O (water)                                  oxime formation                                        -41          -36
CC(=O)c1cccc(C=CCC2CC2)c1 + O (water) → CC(=O)c1cccc(C(O)CCC2CC2)c1                                                      addition of water to the C=C bond                      -32          16
CC(=O)c1cccc(C=CCC2CC2)c1 + ClCl (chlorine) → CC(=O)c1cccc(C=CCC2CC2)c1Cl + Cl (hydrogen chloride)                       chlorination of the aromatic ring                      -102         -97
CC(=O)c1cccc(C=CCC=O)c1 + ClCl (chlorine) → CC(=O)c1ccc(Cl)c(C=CCC=O)c1 + Cl (hydrogen chloride)                         chlorination of the aromatic ring                      -122         -119
CC(=O)c1cccc(C=CCC=O)c1 + [H][H] (hydrogen) → CC(O)c1cccc(C=CCC=O)c1                                                     hydrogenation of the C=O bond                          -50          -14
CC(=O)c1cccc(C=CCC=O)c1 + ClCl (chlorine) → O=CCC=Cc1cccc(C(=O)CCl)c1 + Cl (hydrogen chloride)                           chlorination of a saturated carbon                     -99          -96
CC(=O)c1cccc(C=CCC=O)c1 + OO (hydrogen peroxide) → CC(=O)c1cccc(C=CCC(=O)O)c1 + O (water)                                oxidation of the C(=O)-H group with hydrogen peroxide  -371         -364
CC(=O)c1cccc(C=CCCN)c1 + ClCl (chlorine) → CC(=O)c1cc(C=CCCN)ccc1Cl + Cl (hydrogen chloride)                             chlorination of the aromatic ring                      -105         -102
CC(=O)c1cccc(C=CCCN)c1 + Cl (hydrogen chloride) → CC(=O)c1cccc(C(Cl)CCCN)c1                                              addition of hydrogen chloride to the C=C bond          -50          -3
CC(=O)c1cccc(C=CCCN)c1 + BrBr (bromine) → CC(=O)c1cccc(C(Br)C(Br)CCN)c1                                                  addition of bromine to the C=C bond                    -110         -58
CC(=O)c1cccc(C=CCCN)c1 + Br (hydrogen bromide) → CC(=O)c1cccc(C(Br)CCCN)c1                                               addition of hydrogen bromide to the C=C bond           -59          -11
CC(=O)c1cccc(C=CCF)c1 + [H][H] (hydrogen) → CC(=O)c1cccc(CCCF)c1                                                         hydrogenation of the C=C bond                          -118         -80
CC(=O)c1cccc(C=CCF)c1 + CO (methanol) → COC(C)(O)c1cccc(C=CCF)c1                                                         addition of methanol to the carbonyl group             -30          26
CC(=O)c1cccc(C=CCF)c1 + ClCl (chlorine) → O=C(CCl)c1cccc(C=CCF)c1 + Cl (hydrogen chloride)                               chlorination of a saturated carbon                     -101         -97
CC(=O)c1cccc(C=CCF)c1 + [H][H] (hydrogen) → CC(O)c1cccc(C=CCF)c1                                                         hydrogenation of the C=O bond                          -51          -15
CC(=O)c1cccc(C=CC[N+](=O)[O-])c1 + ClCl (chlorine) → CC(=O)c1cccc(C=CC(Cl)[N+](=O)[O-])c1 + Cl (hydrogen chloride)       chlorination of a saturated carbon                     -104         -100
CC(=O)c1cccc(C=CC[N+](=O)[O-])c1 + CO (methanol) → COC(C)(O)c1cccc(C=CC[N+](=O)[O-])c1                                   addition of methanol to the carbonyl group             -31          24
CC(=O)c1cccc(C=CC[N+](=O)[O-])c1 + C (methane) → CC (ethane) + O=Cc1cccc(C=CC[N+](=O)[O-])c1                             exchange of groups with methane                        37           33
CC(=O)c1cccc(C=CC[N+](=O)[O-])c1 + Br (hydrogen bromide) → CC(=O)c1cccc(C(Br)CC[N+](=O)[O-])c1                           addition of hydrogen bromide to the C=C bond           -65          -16
CC(=O)c1cccc(C=CCc2ccccc2)c1 + C (methane) → C=CCc1ccccc1 (allylbenzene) + CC(=O)c1cccc(C)c1                             exchange of groups with methane                        30           15
CC(=O)c1cccc(C=CCc2ccccc2)c1 + O[N+](=O)[O-] (nitric acid) → CC(=O)c1cccc(C=CCc2ccccc2)c1[N+](=O)[O-] + O (water)        nitration of the aromatic ring with nitric acid        -93          -85
CC(=O)c1cccc(C=CCc2ccccc2)c1 + Cl (hydrogen chloride) → CC(=O)c1cccc(CC(Cl)Cc2ccccc2)c1                                  addition of hydrogen chloride to the C=C bond          -59          -12
CC(=O)c1cccc(C=CCc2ccccc2)c1 + O (water) → CC(=O)c1cccc(CC(O)Cc2ccccc2)c1                                                addition of water to the C=C bond                      -41          8
CC(C)(C)CC=Cc1cccc(C(C)(C)C)c1 + ClCl (chlorine) → CC(C)(C)CC=Cc1cc(Cl)cc(C(C)(C)C)c1 + Cl (hydrogen chloride)           chlorination of the aromatic ring                      -126         -124
CC(C)(C)CC=Cc1cccc(C(C)(C)C)c1 + [H][H] (hydrogen) → CC(C)(C)CCCc1cccc(C(C)(C)C)c1                                       hydrogenation of the C=C bond                          -106         -68
CC(C)(C)CC=Cc1cccc(C(C)(C)C)c1 + ClCl (chlorine) → CC(C)(C)c1cccc(C=CC(Cl)C(C)(C)C)c1 + Cl (hydrogen chloride)           chlorination of a saturated carbon                     -127         -124
CC(C)(C)CC=Cc1cccc(C(C)(C)C)c1 + Cl (hydrogen chloride) → CC(C)(C)CCC(Cl)c1cccc(C(C)(C)C)c1                              addition of hydrogen chloride to the C=C bond          -51          -4
CC(C)(C)CC=Cc1cccc(C2CC2)c1 + Cl (hydrogen chloride) → CC(C)(C)CCC(Cl)c1cccc(C2CC2)c1                                    addition of hydrogen chloride to the C=C bond          -47          -1
CC(C)(C)CC=Cc1cccc(C2CC2)c1 + O (water) → CC(C)(C)CCC(O)c1cccc(C2CC2)c1                                                  addition of water to the C=C bond                      -30          20
CC(C)(C)CC=Cc1cccc(C2CC2)c1 + O[N+](=O)[O-] (nitric acid) → CC(C)(C)CC=Cc1cccc(C2CC2)c1[N+](=O)[O-] + O (water)          nitration of the aromatic ring with nitric acid        -113         -106
CC(C)(C)CC=Cc1cccc(C2CC2)c1 + [H][H] (hydrogen) → CC(C)c1cccc(C=CCC(C)(C)C)c1                                            opening of the three-membered ring with hydrogen       -153         -120
CC(C)(C)CC=Cc1cccc(S(C)(=O)=O)c1 + Cl (hydrogen chloride) → CC(C)(C)CC(Cl)Cc1cccc(S(C)(=O)=O)c1                          addition of hydrogen chloride to the C=C bond          -49          0
CC(C)(C)CC=Cc1cccc(S(C)(=O)=O)c1 + ClCl (chlorine) → CC(C)(C)CC=Cc1cc(Cl)cc(S(C)(=O)=O)c1 + Cl (hydrogen chloride)       chlorination of the aromatic ring                      -119         -117
CC(C)(C)CC=Cc1cccc(S(C)(=O)=O)c1 + ClCl (chlorine) → CC(C)(CCl)CC=Cc1cccc(S(C)(=O)=O)c1 + Cl (hydrogen chloride)         chlorination of a saturated carbon                     -121         -116
CC(C)(C)CC=Cc1cccc(S(C)(=O)=O)c1 + C (methane) → CC (ethane) + CC(C)CC=Cc1cccc(S(C)(=O)=O)c1                             exchange of groups with methane                        21           14
CC(C)(C)c1cccc(C=CCBr)c1 + Br (hydrogen bromide) → CC(C)(C)c1cccc(C(Br)CCBr)c1                                           addition of hydrogen bromide to the C=C bond           -65          -16
CC(C)(C)c1cccc(C=CCBr)c1 + C (methane) → C=CCBr + Cc1cccc(C(C)(C)C)c1                                                    exchange of groups with methane                        32           19
CC(C)(C)c1cccc(C=CCBr)c1 + C (methane) → CC (ethane) + CC(C)c1cccc(C=CCBr)c1                                             exchange of groups with methane                        16           8
CC(C)(C)c1cccc(C=CCBr)c1 + Cl (hydrogen chloride) → CC(C)(C)c1cccc(C=CCCl)c1 + Br (hydrogen bromide)                     exchange of bromine for chlorine                       12           10
CC(C)(C)c1cccc(C=CCC#N)c1 + O (water) → CC(C)(C)c1cccc(C=CCC(N)=O)c1                                                     addition of water to the C≡N bond                      -75          -28
CC(C)(C)c1cccc(C=CCC#N)c1 + ClCl (chlorine) → CC(C)(C)c1cc(Cl)cc(C=CCC#N)c1 + Cl (hydrogen chloride)                     chlorination of the aromatic ring                      -125         -122
CC(C)(C)c1cccc(C=CCC#N)c1 + O (water) → CC(C)(C)c1cccc(CC(O)CC#N)c1                                                      addition of water to the C=C bond                      -45          5
CC(C)(C)c1cccc(C=CCC#N)c1 + ClCl (chlorine) → CC(C)(CCl)c1cccc(C=CCC#N)c1 + Cl (hydrogen chloride)                       chlorination of a saturated carbon                     -118         -115
CC(C)(C)c1cccc(C=CCC(F)(F)F)c1 + ClCl (chlorine) → CC(C)(C)c1ccc(Cl)c(C=CCC(F)(F)F)c1 + Cl (hydrogen chloride)           chlorination of the aromatic ring                      -122         -119
CC(C)(C)c1cccc(C=CCC(F)(F)F)c1 + O[N+](=O)[O-] (nitric acid) → CC(C)(C)c1ccc([N+](=O)[O-])c(C=CCC(F)(F)F)c1 + O (water)  nitration of the aromatic ring with nitric acid        -114         -108
CC(C)(C)c1cccc(C=CCC(F)(F)F)c1 + [H][H] (hydrogen) → CC(C)(C)c1cccc(CCCC(F)(F)F)c1                                       hydrogenation of the C=C bond                          -114         -76
CC(C)(C)c1cccc(C=CCC(F)(F)F)c1 + BrBr (bromine) → CC(C)(C)c1cccc(C(Br)C(Br)CC(F)(F)F)c1                                  addition of bromine to the C=C bond                    -98          -45